Bonds broken and formed, calculated (isolated molecules, 298.15 K, bond dissociation enthalpies in kJ/mol, from a machine-learned potential, ±2 kJ/mol):

C=CC(OC(C)=N)C(N)=O + N → C=CN + CC(=N)OCC(N)=O; broken C-C in C=CC(OC(C)=N)C(N)=O 387.6, N-H in N 448.6; formed C-N in C=CN 427.3, C-H in CC(=N)OCC(N)=O 386.7; ΔH 836.2 - 814.0 = 22.2 kJ/mol

CN(C)c1ccc([N+](=O)[O-])nn1 + Cl → CN(C)c1nnc([N+](=O)[O-])cc1Cl + [H][H]; broken C-H in CN(C)c1ccc([N+](=O)[O-])nn1 460.7, Cl-H in Cl 431.1; formed C-Cl in CN(C)c1nnc([N+](=O)[O-])cc1Cl 369.4, H-H in [H][H] 435.4; ΔH 891.8 - 804.8 = 87.0 kJ/mol